Proton affinities, calculated (isolated molecules, 298.15 K, ±0.6 kcal/mol)

CCC1CC(S(C)(=O)=O)CCC1=O:

ion formed,atom,proton affinity (kcal/mol)
CCC1CC(S(C)(=O)=O)CCC1=[OH+],O,204.6
CCC1CC(S(C)(=O)=[OH+])CCC1=O,O,193.8

CC(C)(C)N1CC(c2ccccc2)CC1=O:

ion formed,atom,proton affinity (kcal/mol)
CC(C)(C)N1CC(c2ccccc2)CC1=[OH+],O,222.0

N#Cc1cccc(C=CCBr)c1:

ion formed,atom,proton affinity (kcal/mol)
[NH+]#Cc1cccc(C=CCBr)c1,N,194.5

CCCNCCO:

ion formed,atom,proton affinity (kcal/mol)
CCC[NH2+]CCO,N,230.2

CS(=O)(=O)c1cc2ccc(Cl)cc2o1:

ion formed,atom,proton affinity (kcal/mol)
CS(=O)(=[OH+])c1cc2ccc(Cl)cc2o1,O,194.1

CSC1CCC([N+](=O)[O-])C1:

ion formed,atom,proton affinity (kcal/mol)
C[SH+]C1CCC([N+](=O)[O-])C1,S,200.5